Calculated enthalpies of isomers (gas phase, 298.15 K, from a machine-learned potential, ±0.01 eV)

C9H16FN:

isomer	ΔH relative to the lowest isomer listed (eV)
F[C@@H]1CCC[C@H]2CCN[C@@H]2C1	0.014
F[C@@H]1CCC[C@H]2CCN[C@H]2C1	0.005
F[C@@H]1CCC[C@@H]2CCN[C@H]2C1	0.003
F[C@@H]1CCC[C@@H]2CCN[C@@H]2C1	0.000

C6H5F3N2O2:

isomer	ΔH relative to the lowest isomer listed (eV)
O/N=C(\OC(F)(F)F)c1ccc[nH]1	0.091
O/N=C(/OC(F)(F)F)c1ccc[nH]1	0.000

C10H17N3O2:

isomer	ΔH relative to the lowest isomer listed (eV)
C[C@@H]1[C@@H]([C@@H](O)C#N)NC[C@H]2CN[C@H](O)[C@@H]21	0.251
C[C@@H]1[C@@H]([C@@H](O)C#N)NC[C@H]2CN[C@@H](O)[C@H]21	0.041
C[C@@H]1[C@@H]([C@@H](O)C#N)NC[C@@H]2CN[C@H](O)[C@@H]21	0.035
C[C@@H]1[C@@H]([C@@H](O)C#N)NC[C@@H]2CN[C@H](O)[C@H]21	0.000

C8H13BrOS3:

isomer	ΔH relative to the lowest isomer listed (eV)
OC[C@@H]1SC[C@H]2CSCC[C@@]2(Br)S1	0.304
OC[C@@H]1SC[C@@H]2CSCC[C@@]2(Br)S1	0.228
OC[C@@H]1SC[C@@H]2CSCC[C@]2(Br)S1	0.028
OC[C@@H]1SC[C@H]2CSCC[C@]2(Br)S1	0.000